# Bond lengths and angles of CP(C)/C=C/C=C/C=C/c1cccs1 (computed, isolated molecules, atoms numbered as in the SMILES, hydrogens last)

bond	length (Å)
C1-P2	1.840
P2-C3	1.840
P2-C4	1.810
C4=C5	1.346
C5-C6	1.446
C6=C7	1.350
C7-C8	1.440
C8=C9	1.349
C9-C10	1.445
C10:C11	1.375
C11:C12	1.419
C12:C13	1.366
C13:S14	1.713
S14:C10	1.727

angle	value (degrees)
C1-P2-C3	98.3
C1-P2-C4	99.1
C3-P2-C4	99.1
P2-C4-C5	122.2
C4-C5-C6	124.2
C5-C6-C7	123.3
C6-C7-C8	123.9
C7-C8-C9	123.2
C8-C9-C10	126.1
C9-C10-C11	126.4
C9-C10-S14	123.2
C11-C10-S14	110.4
C10-C11-C12	113.3
C11-C12-C13	112.3